Calculated isomers of C12H17N3O (gas phase, 298.15 K, ±0.3 kcal/mol):

isomer: ΔH relative to the lowest isomer listed (kcal/mol)
C(=N/c1cocn1)/[C@@H]1CCC[C@H]2CNC[C@@H]21: 2.5
C(=N/c1cocn1)/[C@@H]1CCC[C@@H]2CNC[C@@H]21: 0.7
C(=N/c1cocn1)/[C@@H]1CCC[C@H]2CNC[C@H]21: 0.0
C(=N/c1cocn1)/[C@@H]1CCC[C@@H]2CNC[C@H]21: 0.0